Conformers, computed (gas phase, atoms numbered as in the SMILES, hydrogens last, from a machine-learned potential, ±0.004 eV)

**C#C[C@@H](c1nnc2onnc2n1)[C@H](O)c1cnn(C(=O)OC)c1**

conformer: shape | energy above the lowest (eV)
- 1: C2-C3-C4-N5 73°; C2-C3-C13-O14 -53°; C3-C13-O14-H27 -45°; C3-C13-C15-C16 -51°; N17-N18-C19-O20 179°; hydrogen bond O14-H···N5 2.05 Å | 0.000
- 2: C2-C3-C4-N5 67°; C2-C3-C13-O14 -178°; C3-C13-O14-H27 -179°; C3-C13-C15-C16 70°; N17-N18-C19-O20 179° | 0.018
- 3: C2-C3-C4-N5 -140°; C2-C3-C13-O14 -57°; C3-C13-O14-H27 49°; C3-C13-C15-C16 99°; N17-N18-C19-O20 179° | 0.024
- 4: C2-C3-C4-N5 66°; C2-C3-C13-O14 -178°; C3-C13-O14-H27 180°; C3-C13-C15-C16 -91°; N17-N18-C19-O20 -180° | 0.026

**C#C[C@@H](n1cnnc1Cl)[C@](O)(OCCC)OC1CCCNCCC1**

- 1: C2-C3-N4-C5 51°; C2-C3-C10-O11 -56°; C3-C10-O11-H28 92°; C3-C10-O12-C13 173°; C10-O12-C13-C14 -168° | 0.000
- 2: C2-C3-N4-C5 52°; C2-C3-C10-O11 178°; C3-C10-O11-H28 70°; C3-C10-O12-C13 76°; C10-O12-C13-C14 -173° | 0.001
- 3: C2-C3-N4-C5 51°; C2-C3-C10-O11 -63°; C3-C10-O11-H28 -141°; C3-C10-O12-C13 -84°; C10-O12-C13-C14 173° | 0.014
- 4: C2-C3-N4-C5 -143°; C2-C3-C10-O11 46°; C3-C10-O11-H28 -54°; C3-C10-O12-C13 -179°; C10-O12-C13-C14 165° | 0.040
- 5: C2-C3-N4-C5 68°; C2-C3-C10-O11 60°; C3-C10-O11-H28 -58°; C3-C10-O12-C13 -179°; C10-O12-C13-C14 -117° | 0.086

**C#C[C@@]1(B(O)O)CCCC[C@H]1S(C)(=O)=O**

- 1: C2-C3-B4-O5 -177°; C3-B4-O5-H17 180°; C3-B4-O6-H18 -13°; C10-C11-S12-C13 44°; C2 on C3 axial; B4 on C3 equatorial; S12 on C11 equatorial | 0.000
- 2: C2-C3-B4-O5 -174°; C3-B4-O5-H17 -178°; C3-B4-O6-H18 -14°; C10-C11-S12-C13 -85°; C2 on C3 axial; B4 on C3 equatorial; S12 on C11 equatorial | 0.029
- 3: C2-C3-B4-O5 20°; C3-B4-O5-H17 178°; C3-B4-O6-H18 -179°; C10-C11-S12-C13 -85°; C2 on C3 axial; B4 on C3 equatorial; S12 on C11 equatorial | 0.287
- 4: C2-C3-B4-O5 41°; C3-B4-O5-H17 -10°; C3-B4-O6-H18 24°; C10-C11-S12-C13 85°; hydrogen bond O6-H···O14 1.82 Å | 0.438

**C#C[C@@]1(B(O)O)CCCCN1C(=O)OC**

- 1: C2-C3-B4-O5 171°; C3-B4-O5-H17 -176°; C3-B4-O6-H18 -18°; C10-N11-C12-O13 165°; N11-C12-O14-C15 -177° | 0.000
- 2: C2-C3-B4-O5 176°; C3-B4-O5-H17 -174°; C3-B4-O6-H18 -11°; C10-N11-C12-O13 -19°; N11-C12-O14-C15 171° | 0.085

**C#C[C@@]1(B(O)O)CCO[C@@H]2[C@@H](CCO)C[C@@H](C(C)=O)[C@H]2C1**

- 1: C2-C3-B4-O5 180°; C3-B4-O5-H23 179°; C3-B4-O6-H24 2°; C10-C11-C12-C13 -174°; C11-C12-C13-O14 59° | 0.000
- 2: C2-C3-B4-O5 83°; C3-B4-O5-H23 -178°; C3-B4-O6-H24 176°; C10-C11-C12-C13 -178°; C11-C12-C13-O14 60° | 0.100
- 3: C2-C3-B4-O5 -5°; C3-B4-O5-H23 2°; C3-B4-O6-H24 177°; C10-C11-C12-C13 -171°; C11-C12-C13-O14 -71° | 0.106
- 4: C2-C3-B4-O5 22°; C3-B4-O5-H23 -8°; C3-B4-O6-H24 5°; C10-C11-C12-C13 50°; C11-C12-C13-O14 173° | 0.307
- 5: C2-C3-B4-O5 -112°; C3-B4-O5-H23 179°; C3-B4-O6-H24 -179°; C10-C11-C12-C13 -174°; C11-C12-C13-O14 -74° | 0.353

**C#C[C@@]1(B(O)O)CCO[C@@H]2[C@@H](CCO)C[C@H](C(C)=O)[C@H]2C1**

- 1: C2-C3-B4-O5 84°; C3-B4-O5-H23 -177°; C3-B4-O6-H24 -8°; C10-C11-C12-C13 -62°; C11-C12-C13-O14 -179° | 0.000
- 2: C2-C3-B4-O5 85°; C3-B4-O5-H23 -176°; C3-B4-O6-H24 175°; C10-C11-C12-C13 -52°; C11-C12-C13-O14 -51°; hydrogen bond O14-H···O9 2.02 Å | 0.034
- 3: C2-C3-B4-O5 -84°; C3-B4-O5-H23 0°; C3-B4-O6-H24 -176°; C10-C11-C12-C13 179°; C11-C12-C13-O14 57° | 0.070
- 4: C2-C3-B4-O5 76°; C3-B4-O5-H23 -2°; C3-B4-O6-H24 176°; C10-C11-C12-C13 -72°; C11-C12-C13-O14 -65° | 0.091
- 5: C2-C3-B4-O5 83°; C3-B4-O5-H23 -176°; C3-B4-O6-H24 179°; C10-C11-C12-C13 73°; C11-C12-C13-O14 -65° | 0.303